# Electron affinities of radicals (computed, gas phase, 298.15 K, from a machine-learned potential, ±2 kJ/mol)

{"radical": "CCc1cccnc1[NH]", "anion": "CCc1cccnc1[NH-]", "electron_affinity_kj_per_mol": 193}